## Conformers of CC(=O)N[C@H]1CCC=C[C@H]1c1ccc(C#N)cc1, computed (gas phase, atoms numbered as in the SMILES, hydrogens last, machine-learned potential, ±0.4 kJ/mol)

| conformer | shape | energy above the lowest (kJ/mol) |
| --- | --- | --- |
| 1 | C1-C2-N4-C5 176°; C2-N4-C5-C6 167°; C9-C10-C11-C12 38° | 0.0 |
| 2 | C1-C2-N4-C5 -173°; C2-N4-C5-C6 82°; C9-C10-C11-C12 38° | 4.4 |
| 3 | C1-C2-N4-C5 170°; C2-N4-C5-C6 138°; C9-C10-C11-C12 30° | 5.2 |
| 4 | C1-C2-N4-C5 175°; C2-N4-C5-C6 85°; C9-C10-C11-C12 -160° | 7.5 |
| 5 | C1-C2-N4-C5 -16°; C2-N4-C5-C6 144°; C9-C10-C11-C12 -140° | 13.9 |